# Deprotonation enthalpies, computed (isolated molecules, 298.15 K, ±0.5 kcal/mol)

## C[Si](C)(C)NC(=S)NN

ion formed: atom; deprotonation enthalpy (kcal/mol)
C[Si](C)(C)NC(=S)[N-]N: N; 340.3
C[Si](C)(C)[N-]C(=S)NN: N; 342.1
C[Si](C)(C)NC(=S)N[NH-]: N; 358.8

## Nc1csc([N+](=O)[O-])n1

[NH-]c1csc([N+](=O)[O-])n1: N; 350.2

## C#COCc1nnsn1

[C-]#COCc1nnsn1: C; 374.1

## CS(=O)(=O)C1CCCC1Cc1ccccc1

[CH2-]S(=O)(=O)C1CCCC1Cc1ccccc1: C; 364.4
CS(=O)(=O)[C-]1CCCC1Cc1ccccc1: C; 367.2

## C=C(C)c1ccc([SiH3])[nH]1

C=C(C)c1ccc([SiH3])[n-]1: N; 347.5